**Enthalpies of homolysis (calculated, isolated molecules, 298.15 K, some bonds left out, ±2 kJ/mol)**

CC(=O)C1CCC(C=O)CC1:

bond: radicals formed | enthalpy of homolysis (kJ/mol)
C-C: C[C]=O + O=CC1CC[CH]CC1 | 344
C-C: CC(=O)C1CC[CH]CC1 + [CH]=O | 347
C-C: [CH3] + O=[C]C1CCC(C=O)CC1 | 352
C-H: CC(=O)C1CC[C](C=O)CC1 + [H] | 364
C-H: CC(=O)[C]1CCC(C=O)CC1 + [H] | 373
C-H: CC(=O)C1CCC([C]=O)CC1 + [H] | 373
C-H: [CH2]C(=O)C1CCC(C=O)CC1 + [H] | 405
C-H: CC(=O)C1C[CH]C(C=O)CC1 + [H] | 417
C-H: CC(=O)C1[CH]CC(C=O)CC1 + [H] | 418

CC(=O)C1CCC(N(C)C)CC1:

C-N: C[N]C1CCC(C(C)=O)CC1 + [CH3] | 319
C-N: CC(=O)C1CC[CH]CC1 + C[N]C | 324
C-C: C[C]=O + CN(C)C1CC[CH]CC1 | 345
C-C: [CH3] + CN(C)C1CCC([C]=O)CC1 | 350
C-H: CC(=O)[C]1CCC(N(C)C)CC1 + [H] | 369
C-H: [CH2]N(C)C1CCC(C(C)=O)CC1 + [H] | 381
C-H: CC(=O)C1CC[C](N(C)C)CC1 + [H] | 384
C-H: [CH2]C(=O)C1CCC(N(C)C)CC1 + [H] | 401
C-H: CC(=O)C1C[CH]C(N(C)C)CC1 + [H] | 412
C-H: CC(=O)C1[CH]CC(N(C)C)CC1 + [H] | 413

CC(=O)C1CCC(S)CC1:

C-S: CC(=O)C1CC[CH]CC1 + [SH] | 314
C-C: C[C]=O + SC1CC[CH]CC1 | 344
C-C: [CH3] + O=[C]C1CCC(S)CC1 | 352
S-H: CC(=O)C1CCC([S])CC1 + [H] | 367
C-H: CC(=O)[C]1CCC(S)CC1 + [H] | 373
C-H: CC(=O)C1CC[C](S)CC1 + [H] | 390
C-H: [CH2]C(=O)C1CCC(S)CC1 + [H] | 402
C-H: CC(=O)C1C[CH]C(S)CC1 + [H] | 414
C-H: CC(=O)C1[CH]CC(S)CC1 + [H] | 417

CC(=O)NC1CCC(C(C)=O)CC1:

C-C: CC(=O)NC1CC[CH]CC1 + C[C]=O | 344
C-C: CC(=O)NC1CCC([C]=O)CC1 + [CH3] | 352
C-C: [CH3] + CC(=O)C1CCC(N[C]=O)CC1 | 369
C-H: CC(=O)NC1CC[C](C(C)=O)CC1 + [H] | 372
C-H: CC(=O)N[C]1CCC(C(C)=O)CC1 + [H] | 398
C-H: [CH2]C(=O)C1CCC(NC(C)=O)CC1 + [H] | 402
C-N: CC([NH])=O + CC(=O)C1CC[CH]CC1 | 404
C-N: C[C]=O + CC(=O)C1CCC([NH])CC1 | 405
C-H: CC(=O)NC1C[CH]C(C(C)=O)CC1 + [H] | 412
C-H: CC(=O)NC1[CH]CC(C(C)=O)CC1 + [H] | 418
N-H: CC(=O)[N]C1CCC(C(C)=O)CC1 + [H] | 449

CC(=O)NC1CCC(CN)CC1:

C-C: CC(=O)NC1CC[CH]CC1 + [CH2]N | 336
C-N: [CH2]C1CCC(NC(C)=O)CC1 + [NH2] | 353
C-C: [CH3] + NCC1CCC(N[C]=O)CC1 | 362
C-H: CC(=O)NC1CCC([CH]N)CC1 + [H] | 383
C-H: CC(=O)N[C]1CCC(CN)CC1 + [H] | 394
C-N: CC([NH])=O + NCC1CC[CH]CC1 | 399
C-N: C[C]=O + [NH]C1CCC(CN)CC1 | 400
C-H: CC(=O)NC1CC[C](CN)CC1 + [H] | 406
N-H: CC(=O)NC1CCC(C[NH])CC1 + [H] | 408
C-H: CC(=O)NC1C[CH]C(CN)CC1 + [H] | 410
C-H: [CH2]C(=O)NC1CCC(CN)CC1 + [H] | 410
C-H: CC(=O)NC1[CH]CC(CN)CC1 + [H] | 414
N-H: CC(=O)[N]C1CCC(CN)CC1 + [H] | 443

CC(=O)NC1CCC(F)CC1:

C-C: [CH3] + O=[C]NC1CCC(F)CC1 | 369
C-H: CC(=O)N[C]1CCC(F)CC1 + [H] | 399
C-N: CC([NH])=O + FC1CC[CH]CC1 | 405
C-N: C[C]=O + [NH]C1CCC(F)CC1 | 407
C-H: CC(=O)NC1CC[C](F)CC1 + [H] | 414
C-H: [CH2]C(=O)NC1CCC(F)CC1 + [H] | 414
C-H: CC(=O)NC1[CH]CC(F)CC1 + [H] | 419
C-H: CC(=O)NC1C[CH]C(F)CC1 + [H] | 420
N-H: CC(=O)[N]C1CCC(F)CC1 + [H] | 450
C-F: CC(=O)NC1CC[CH]CC1 + [F] | 484

CC(=O)NC1CCC(O)CC1:

C-C: [CH3] + O=[C]NC1CCC(O)CC1 | 368
C-H: CC(=O)NC1CC[C](O)CC1 + [H] | 394
C-H: CC(=O)N[C]1CCC(O)CC1 + [H] | 399
C-O: CC(=O)NC1CC[CH]CC1 + [OH] | 402
C-N: CC([NH])=O + OC1CC[CH]CC1 | 404
C-N: C[C]=O + [NH]C1CCC(O)CC1 | 406
C-H: [CH2]C(=O)NC1CCC(O)CC1 + [H] | 413
C-H: CC(=O)NC1[CH]CC(O)CC1 + [H] | 416
C-H: CC(=O)NC1C[CH]C(O)CC1 + [H] | 417
O-H: CC(=O)NC1CCC([O])CC1 + [H] | 444
N-H: CC(=O)[N]C1CCC(O)CC1 + [H] | 450

CC(=O)OC1CCC(C(=O)O)CC1:

C-O: CC([O])=O + O=C(O)C1CC[CH]CC1 | 380
C-H: CC(=O)OC1CC[C](C(=O)O)CC1 + [H] | 381
C-C: CC(=O)OC1CC[CH]CC1 + O=[C]O | 384
C-C: [CH3] + O=[C]OC1CCC(C(=O)O)CC1 | 393
C-H: [CH2]C(=O)OC1CCC(C(=O)O)CC1 + [H] | 412
C-H: CC(=O)O[C]1CCC(C(=O)O)CC1 + [H] | 417
C-H: CC(=O)OC1C[CH]C(C(=O)O)CC1 + [H] | 418
C-H: CC(=O)OC1[CH]CC(C(=O)O)CC1 + [H] | 418
C-O: C[C]=O + [O]C1CCC(C(=O)O)CC1 | 422
C-O: CC(=O)OC1CCC([C]=O)CC1 + [OH] | 457
O-H: CC(=O)OC1CCC(C([O])=O)CC1 + [H] | 459